Calculated positions (Å), relaxed molecules. Atoms in the order of the SMILES, hydrogens last

22
C7H11NO2S
C 0.381 2.743 -1.536
S 1.508 1.587 -0.828
O 2.546 2.328 -0.174
O 1.834 0.606 -1.823
C 0.603 0.745 0.461
C -0.368 -0.330 -0.029
C -1.580 0.268 -0.605
N -2.531 0.763 -1.038
C -0.737 -1.278 1.091
C -1.148 -2.677 0.741
C 0.194 -2.422 1.372
H 0.067 3.448 -0.772
H 0.952 3.252 -2.309
H -0.469 2.223 -1.969
H 1.400 0.270 1.035
H 0.123 1.494 1.089
H 0.127 -0.895 -0.822
H -1.228 -0.818 1.937
H -1.167 -2.937 -0.306
H -1.914 -3.141 1.341
H 0.338 -2.714 2.400
H 1.068 -2.517 0.744

Bonds of each atom but hydrogen, with their lengths:
C1: S2 1.763, H12 1.086, H13 1.087, H14 1.086
S2: C1 1.763, O3 1.433, O4 1.435, C5 1.786
O3: S2 1.433
O4: S2 1.435
C5: S2 1.786, C6 1.529, H15 1.091, H16 1.089
C6: C5 1.529, C7 1.469, C9 1.513, H17 1.092
C7: C6 1.469, N8 1.156
N8: C7 1.156
C9: C6 1.513, C10 1.500, C11 1.501, H18 1.081
C10: C9 1.500, C11 1.505, H19 1.079, H20 1.078
C11: C9 1.501, C10 1.505, H21 1.078, H22 1.080

Double bonds: S2=O3, S2=O4
Triple bond: C7#N8

C6 [C@H]: H17, C7, C9 anticlockwise seen from C5

SMILES: CS(=O)(=O)C[C@H](C#N)C1CC1


14
C5H6N2O
N 2.015 -0.775 -0.185
C 0.688 -0.383 -0.050
C -0.357 -1.256 0.191
C -1.664 -0.769 0.248
C -1.883 0.580 0.059
N -0.880 1.446 -0.176
C 0.340 0.970 -0.226
O 1.363 1.832 -0.455
H 2.270 -1.585 0.355
H 2.671 -0.019 -0.076
H -0.154 -2.310 0.327
H -2.492 -1.435 0.435
H -2.876 1.002 0.096
H 0.959 2.703 -0.544

Bonds of each atom but hydrogen, with their lengths:
N1: C2 1.390, H9 1.006, H10 1.007
C2: N1 1.390, C3 1.383, C7 1.408
C3: C2 1.383, C4 1.396, H11 1.082
C4: C3 1.396, C5 1.380, H12 1.079
C5: C4 1.380, N6 1.346, H13 1.080
N6: C5 1.346, C7 1.311
C7: C2 1.408, N6 1.311, O8 1.357
O8: C7 1.357, H14 0.964

Aromatic bonds: C2:C3, C2:C7, C3:C4, C4:C5, C5:N6, N6:C7

SMILES: Nc1cccnc1O